**Computed binding of pairs of molecules (gas phase, best geometry found, against the relaxed molecules far apart, ±0.004 eV)**

| pair | binding energy (eV) | closest contact |
| --- | --- | --- |
| CS[C@@H]1CC1=O with CN(C)C (trimethylamine) | 0.276 | O···H 2.63 Å |
| ClCCl (dichloromethane) with Fc1ccccc1 (fluorobenzene) | 0.182 | H···C 2.74 Å |